Computed torsional profiles of c1coc(-c2cccs2)c1 (gas phase, the rest relaxed at each angle, atoms numbered as in the SMILES, hydrogens last, from a machine-learned potential, ±0.004 eV)

O3-C4-C5-C6 angle (degrees): torsional energy (eV)
0: 0.000
15: 0.006
30: 0.024
45: 0.056
60: 0.095
75: 0.128
90: 0.140
105: 0.123
120: 0.091
135: 0.056
150: 0.030
165: 0.017
180: 0.014
195: 0.017
210: 0.030
225: 0.056
240: 0.091
255: 0.123
270: 0.140
285: 0.128
300: 0.095
315: 0.056
330: 0.024
345: 0.006